**Conformers, computed (gas phase, atoms numbered as in the SMILES, hydrogens last, ±0.4 kJ/mol)**

**OB(O)n1cccc1**

conformer	shape	energy above the lowest (kJ/mol)
1	H9-O1-B2-O3 179°; O1-B2-O3-H10 0°; O1-B2-N4-C5 -1°	0.00
2	H9-O1-B2-O3 0°; O1-B2-O3-H10 0°; O1-B2-N4-C5 0°	6.95
3	H9-O1-B2-O3 179°; O1-B2-O3-H10 179°; O1-B2-N4-C5 -2°	12.92

**C#Cc1cc(NC(=O)[C@H](O)c2cnoc2)cn1/C=N\O**

conformer	shape	energy above the lowest (kJ/mol)
1	C4-C5-N6-C7 179°; C5-N6-C7-O8 -1°; N6-C7-C9-O10 166°; C7-C9-O10-H25 15°; C7-C9-C11-C12 65°; hydrogen bond O10-H···O8 1.98 Å	0.00
2	C4-C5-N6-C7 179°; C5-N6-C7-O8 1°; N6-C7-C9-O10 -12°; C7-C9-O10-H25 -88°; C7-C9-C11-C12 171°; hydrogen bond N6-H···O10 2.11 Å	1.71
3	C4-C5-N6-C7 -179°; C5-N6-C7-O8 -1°; N6-C7-C9-O10 13°; C7-C9-O10-H25 88°; C7-C9-C11-C12 -48°	2.80
4	C4-C5-N6-C7 178°; C5-N6-C7-O8 -1°; N6-C7-C9-O10 157°; C7-C9-O10-H25 23°; C7-C9-C11-C12 -89°; hydrogen bond O10-H···O8 2.01 Å	3.43
5	C4-C5-N6-C7 1°; C5-N6-C7-O8 1°; N6-C7-C9-O10 -10°; C7-C9-O10-H25 -89°; C7-C9-C11-C12 171°; hydrogen bond N6-H···O10 2.09 Å	4.77